# Conformers of C/N=C(/CF)C[C@H]1CO1, calculated (isolated molecules, atoms numbered as in the SMILES, hydrogens last, from a machine-learned potential, ±0.4 kJ/mol)

conformer	shape	ΔE (kJ/mol)
1	N2-C3-C4-F5 129°; N2-C3-C6-C7 86°; C3-C6-C7-C8 -26°	0.00
2	N2-C3-C4-F5 -143°; N2-C3-C6-C7 92°; C3-C6-C7-C8 -149°	0.84
3	N2-C3-C4-F5 -128°; N2-C3-C6-C7 -93°; C3-C6-C7-C8 -141°	2.54
4	N2-C3-C4-F5 137°; N2-C3-C6-C7 -91°; C3-C6-C7-C8 103°	4.64
5	N2-C3-C4-F5 -132°; N2-C3-C6-C7 -86°; C3-C6-C7-C8 103°	5.77